## Conformers of C=CCc1cccc(-c2ccc(N)cc2)c1, calculated (isolated molecules, atoms numbered as in the SMILES, hydrogens last, ±0.4 kJ/mol)

conformer: shape | energy above the lowest (kJ/mol)
1: C1-C2-C3-C4 0°; C2-C3-C4-C5 -89°; C7-C8-C9-C10 143°; C11-C12-N13-H27 -155° | 0.0
2: C1-C2-C3-C4 1°; C2-C3-C4-C5 -94°; C7-C8-C9-C10 -38°; C11-C12-N13-H27 -156° | 0.0
3: C1-C2-C3-C4 -118°; C2-C3-C4-C5 67°; C7-C8-C9-C10 -142°; C11-C12-N13-H27 -157° | 0.9
4: C1-C2-C3-C4 120°; C2-C3-C4-C5 110°; C7-C8-C9-C10 143°; C11-C12-N13-H27 27° | 0.9
5: C1-C2-C3-C4 -120°; C2-C3-C4-C5 74°; C7-C8-C9-C10 -37°; C11-C12-N13-H27 157° | 1.1